Geometry and vibrations, computed (isolated molecules, Å, at the energy minimum)

C/C(=N/O)c1nnc(Oc2ncc(C)nc2N)n1B(O)O, C9H12BN7O4:

Harmonic vibrations (cm^-1): 32, 33, 58, 77, 95, 106, 110, 136, 145, 150, 175, 186, 223, 259, 280, 291, 302, 315, 351, 364, 376, 406, 423, 464, 498, 514, 521, 541, 548, 569, 584, 592, 616, 634, 646, 651, 669, 714, 745, 749, 773, 825, 844, 856, 877, 948, 1005, 1026, 1027, 1030, 1050, 1063, 1064, 1087, 1136, 1143, 1196, 1212, 1235, 1252, 1299, 1334, 1374, 1399, 1401, 1418, 1424, 1475, 1478, 1484, 1486, 1490, 1499, 1504, 1510, 1520, 1562, 1604, 1633, 1679, 1705, 3052, 3052, 3124, 3126, 3143, 3161, 3211, 3464, 3514, 3666, 3846, 3874
Zero-point energy: 641.9 kJ/mol
Entropy at 298.15 K (vibrations below 60 cm^-1 counted as 60): 593.8 J/(mol K)
Rotational constants (GHz): 0.607, 0.198, 0.177

33
C9H12BN7O4
C 3.95 -1.94 2.94
O 1.23 0.16 -1.39
H -3.74 3.45 -0.73
H -2.86 -1.95 -2.68
H 5.01 -1.96 2.70
N 3.03 1.73 0.08
C -3.39 1.36 -0.64
B -1.52 -1.04 -1.63
C 2.22 -2.10 1.12
H 0.02 -2.03 -0.86
N 1.56 -1.58 0.07
H -3.78 -1.18 0.87
H 1.98 -3.12 1.39
O -2.63 -1.06 -2.41
N -4.03 0.43 -0.02
H -4.12 2.59 -2.22
H 3.82 -1.32 3.83
H 3.56 2.25 0.76
C 1.85 -0.35 -0.26
C -1.93 1.38 -0.83
O -3.17 -0.59 0.43
N -1.13 0.32 -1.15
C 2.78 0.44 0.45
H 3.62 -2.96 3.17
H 2.27 2.23 -0.37
N -1.23 2.47 -0.63
C 0.11 0.87 -1.11
H -5.21 2.44 -0.82
N 3.44 -0.09 1.47
N 0.10 2.14 -0.81
C 3.17 -1.37 1.80
C -4.17 2.53 -1.13
O -0.80 -2.14 -1.39

C/C(=N\O)c1nnc(Oc2ncc(C)nc2N)n1B(O)O, C9H12BN7O4:

Harmonic vibrations (cm^-1): 28, 36, 57, 68, 77, 95, 101, 109, 140, 157, 173, 215, 223, 279, 285, 302, 316, 343, 361, 369, 375, 418, 434, 465, 470, 505, 524, 534, 562, 586, 616, 626, 637, 654, 666, 697, 729, 735, 750, 763, 774, 826, 834, 861, 881, 965, 1004, 1026, 1046, 1058, 1060, 1064, 1095, 1122, 1143, 1152, 1186, 1220, 1252, 1254, 1294, 1332, 1357, 1376, 1407, 1413, 1418, 1461, 1474, 1477, 1485, 1494, 1502, 1506, 1527, 1534, 1575, 1608, 1633, 1679, 1699, 3053, 3061, 3126, 3127, 3143, 3191, 3211, 3502, 3505, 3619, 3658, 3829
Zero-point energy: 643.5 kJ/mol
Entropy at 298.15 K (vibrations below 60 cm^-1 counted as 60): 595.8 J/(mol K)
Rotational constants (GHz): 0.702, 0.165, 0.146

33
C9H12BN7O4
N 1.11 0.06 1.20
C 1.89 -1.96 2.63
N -0.26 1.59 -1.93
N -0.37 -1.32 2.15
C -2.18 1.43 -3.32
C -1.06 1.45 -0.91
H 0.38 -3.43 2.92
H 1.41 1.54 -0.99
C -0.18 0.46 0.99
N -3.26 1.11 0.04
H -2.85 0.66 0.85
C -0.81 1.57 -3.16
C 1.43 -3.29 3.13
H -3.55 2.24 -4.72
N -2.99 1.26 -2.26
H -0.14 1.69 -4.00
H 4.73 -2.01 3.51
C -2.46 1.26 -1.05
B 2.34 0.70 0.59
C 0.91 -1.08 1.98
N -1.07 -0.32 1.53
N 3.08 -1.53 2.79
O 3.54 0.53 1.16
H -3.34 0.50 -4.84
H 3.53 -0.10 1.90
O -0.48 1.60 0.34
H 1.61 -3.36 4.20
O 3.88 -2.45 3.45
C -2.82 1.44 -4.67
H 2.02 -4.08 2.66
H -2.08 1.59 -5.45
H -4.20 0.81 -0.19
O 2.25 1.45 -0.52

Cc1ccc(/C=C(/O)C[Si](C)(C)C)cc1, C13H20OSi:

Harmonic vibrations (cm^-1): 9, 23, 31, 44, 81, 105, 122, 144, 152, 164, 171, 176, 198, 221, 227, 254, 305, 337, 341, 393, 417, 437, 467, 506, 547, 580, 630, 651, 677, 684, 690, 709, 716, 726, 780, 783, 794, 824, 829, 855, 863, 868, 879, 884, 915, 966, 986, 1008, 1040, 1064, 1117, 1128, 1188, 1201, 1209, 1227, 1244, 1282, 1288, 1289, 1295, 1311, 1338, 1417, 1419, 1435, 1454, 1456, 1458, 1461, 1468, 1470, 1475, 1496, 1500, 1554, 1610, 1663, 1707, 3025, 3025, 3029, 3037, 3051, 3103, 3107, 3108, 3110, 3110, 3111, 3122, 3123, 3124, 3126, 3164, 3166, 3181, 3186, 3815
Zero-point energy: 773.1 kJ/mol
Entropy at 298.15 K (vibrations below 60 cm^-1 counted as 60): 577.7 J/(mol K)
Rotational constants (GHz): 0.885, 0.295, 0.261

35
C13H20OSi
C 0.62 1.70 1.26
C 1.85 -0.42 -2.52
H 2.13 -1.78 1.06
C -3.53 1.13 0.04
H -4.39 0.55 0.37
C 2.19 -2.25 -1.03
H 1.39 2.36 2.88
H -1.59 1.17 3.55
C 1.65 0.86 1.04
H 2.65 -2.20 -4.37
C -2.45 1.33 2.90
C -1.57 -0.98 1.09
H -0.69 -1.16 1.69
H -0.46 1.51 -0.56
H 1.79 -0.02 -3.53
C 1.79 -0.03 -0.13
H 2.42 0.79 1.80
H -3.82 2.18 0.05
H -0.91 2.90 0.44
O 0.58 2.49 2.38
C 2.05 -1.39 0.05
C 2.21 -2.71 -3.51
H -3.29 0.74 3.29
H -2.38 -1.61 1.46
H 2.39 -3.30 -0.86
H -3.32 0.85 -0.99
C 1.71 0.44 -1.44
H 1.56 1.50 -1.61
C -0.62 1.85 0.46
H -1.34 -1.29 0.07
H -2.72 2.38 2.95
H 1.23 -3.09 -3.82
H 2.83 -3.57 -3.27
Si -2.06 0.82 1.15
C 2.09 -1.78 -2.34

CSC1=CCCS1(=O)=O, C5H8O2S2:

Harmonic vibrations (cm^-1): 56, 81, 150, 170, 195, 237, 269, 309, 372, 455, 496, 557, 612, 646, 725, 744, 821, 866, 928, 982, 996, 1006, 1033, 1057, 1146, 1173, 1219, 1275, 1300, 1338, 1363, 1370, 1461, 1473, 1494, 1495, 1644, 3053, 3062, 3092, 3101, 3160, 3165, 3170, 3195
Zero-point energy: 338.0 kJ/mol
Entropy at 298.15 K (vibrations below 60 cm^-1 counted as 60): 405.1 J/(mol K)
Rotational constants (GHz): 1.896, 1.130, 0.854

17
C5H8O2S2
C 0.37 -0.21 0.66
H -2.38 -1.43 0.12
C -1.36 -1.72 -0.12
S 0.03 0.36 -0.99
H -1.34 -2.81 -0.20
H -0.22 -1.73 -1.99
H -1.72 -0.76 -2.09
C -0.91 -1.09 -1.44
O 1.24 0.46 -1.76
H 2.31 2.72 1.74
S 1.62 0.49 1.65
O -0.84 1.50 -0.91
C 1.58 2.22 1.11
H 1.88 2.30 0.07
C -0.42 -1.24 0.96
H 0.59 2.65 1.26
H -0.42 -1.70 1.93